**Proton affinities, calculated (isolated molecules, 298.15 K, from a machine-learned potential, ±0.5 kcal/mol)**

CC(=O)OC(C)C(C)=O:

ion formed	atom	proton affinity (kcal/mol)
CC(=O)C(C)OC(C)=[OH+]	O	204.3
CC(=O)[OH+]C(C)C(C)=O	O	186.4

CC(C)C(O)C=CC1CO1:

ion formed	atom	proton affinity (kcal/mol)
CC(C)C(O)C=CC1C[OH+]1	O	209.7
CC(C)C([OH2+])C=CC1CO1	O	208.5

O=C(NCBr)NCc1ccccc1:

ion formed	atom	proton affinity (kcal/mol)
[OH+]=C(NCBr)NCc1ccccc1	O	218.0

NC(=O)C1CCN(CO)C(=O)C1:

ion formed	atom	proton affinity (kcal/mol)
NC(=O)C1CCN(CO)C(=[OH+])C1	O	221.9
NC(=[OH+])C1CCN(CO)C(=O)C1	O	216.5

COC1c2nnc(Cc3ccccn3)nc2CC(N(C)C)C1OC:

ion formed	atom	proton affinity (kcal/mol)
COC1c2nnc(Cc3ccccn3)nc2CC([NH+](C)C)C1OC	N	239.2
COC1c2n[nH+]c(Cc3ccccn3)nc2CC(N(C)C)C1OC	N	238.1
COC1c2nnc(Cc3cccc[nH+]3)nc2CC(N(C)C)C1OC	N	237.9
COC1c2nnc(Cc3ccccn3)[nH+]c2CC(N(C)C)C1OC	N	233.3
COC1c2[nH+]nc(Cc3ccccn3)nc2CC(N(C)C)C1OC	N	231.1
COC1C([OH+]C)c2nnc(Cc3ccccn3)nc2CC1N(C)C	O	210.1

O=C(O)CCC(=O)CCc1ccccc1:

ion formed	atom	proton affinity (kcal/mol)
O=C(O)CCC(=[OH+])CCc1ccccc1	O	214.8

O=C(C=CCC1CC1)CCO:

ion formed	atom	proton affinity (kcal/mol)
OCCC(=[OH+])C=CCC1CC1	O	216.1

NCC1CC(C2CC2)CCC1CO:

ion formed	atom	proton affinity (kcal/mol)
[NH3+]CC1CC(C2CC2)CCC1CO	N	230.7

C=Cc1ccncc1C(=O)O:

ion formed	atom	proton affinity (kcal/mol)
C=Cc1cc[nH+]cc1C(=O)O	N	222.1
C=Cc1ccncc1C(O)=[OH+]	O	197.8

COC(=O)c1ncc(C(=O)O)cn1:

ion formed	atom	proton affinity (kcal/mol)
COC(=O)c1ncc(C(=O)O)c[nH+]1	N	215.1
COC(=[OH+])c1ncc(C(=O)O)cn1	O	206.1
C[OH+]C(=O)c1ncc(C(=O)O)cn1	O	188.0
COC(=O)c1ncc(C(O)=[OH+])cn1	O	183.4

C=CC(COC)OC#N:

ion formed	atom	proton affinity (kcal/mol)
C=CC(COC)OC#[NH+]	N	205.7
C=CC(C[OH+]C)OC#N	O	192.1